Computed interaction energies (isolated molecules, molecules kept rigid in the shapes that they have in contact, zero with the same shapes far apart, from a machine-learned potential, ±0.1 kcal/mol)

CCC(=O)Br and c1ccoc1, Br···C:

distance (Å): interaction energy (kcal/mol)
- 3.34: -2.8
- 3.54: -4.5
- 3.74: -4.8
- 3.94: -4.6
- 4.14: -4.1
- 4.44: -3.3
- 4.74: -2.6
- 5.24: -1.6
- 5.74: -1.0
- 6.74: -0.5
- 7.74: -0.3
- 9.74: -0.1

C/N=C(/N)CF and F, N···H:

- 1.18: -3.7
- 1.38: -16.1
- 1.58: -18.7
- 1.78: -17.4
- 1.98: -14.8
- 2.28: -10.8
- 2.58: -7.6
- 3.08: -4.1
- 3.58: -2.3
- 4.58: -0.9
- 5.58: -0.4
- 7.58: -0.1

NC(N)=O and [H][H], O···H:

- 2.19: -0.5
- 2.39: -1.0
- 2.59: -1.2
- 2.79: -1.1
- 2.99: -1.0
- 3.29: -0.7
- 3.59: -0.5
- 4.09: -0.3
- 4.59: -0.2
- 5.59: -0.1
- 6.59: 0.0
- 8.59: 0.0

C#CC[C@@H](O)S and c1cc[nH]c1, O···H:

- 1.70: -3.6
- 1.90: -6.0
- 2.10: -6.5
- 2.30: -6.2
- 2.50: -5.6
- 2.80: -4.7
- 3.10: -3.8
- 3.60: -2.6
- 4.10: -1.8
- 5.10: -0.7
- 6.10: -0.3
- 8.10: -0.1

CC#CP(C)C and C#C, P···C:

- 3.89: -1.8
- 4.09: -2.9
- 4.29: -3.2
- 4.49: -3.1
- 4.69: -2.7
- 4.99: -2.1
- 5.29: -1.5
- 5.79: -0.9
- 6.29: -0.5
- 7.29: -0.1
- 8.29: -0.1
- 10.29: 0.0

CC=C=CF and CBr, C···Br:

- 3.27: -2.0
- 3.47: -3.2
- 3.67: -3.5
- 3.87: -3.4
- 4.07: -3.0
- 4.37: -2.4
- 4.67: -1.8
- 5.17: -1.2
- 5.67: -0.8
- 6.67: -0.4
- 7.67: -0.2
- 9.67: -0.1